Computed conformers of c1ccc2c(OC[C@@]34CCCC[C@@H]3CCN4)nccc2c1 (isolated molecules, atoms numbered as in the SMILES, hydrogens last, ±0.4 kJ/mol):

conformer: shape, ΔE (kJ/mol)
1: C4-C5-O6-C7 -175°; C5-O6-C7-C8 104°; O6-C7-C8-C9 59°; C7 on C8 equatorial; N16 on C8 axial; C14 on C13 equatorial, 0.0
2: C4-C5-O6-C7 -178°; C5-O6-C7-C8 179°; O6-C7-C8-C9 61°; C7 on C8 axial; N16 on C8 equatorial; C14 on C13 axial, 0.3
3: C4-C5-O6-C7 178°; C5-O6-C7-C8 179°; O6-C7-C8-C9 -62°; C7 on C8 axial; N16 on C8 equatorial; C14 on C13 axial, 5.4
4: C4-C5-O6-C7 179°; C5-O6-C7-C8 179°; O6-C7-C8-C9 60°, 6.6
5: C4-C5-O6-C7 180°; C5-O6-C7-C8 180°; O6-C7-C8-C9 -63°; C7 on C8 axial; N16 on C8 equatorial; C14 on C13 axial, 9.4